Computed bonds broken and formed (gas phase, 298.15 K, bond dissociation enthalpies in kJ/mol, from a machine-learned potential, ±3 kJ/mol)

COC(=O)c1cc(S(C)(=O)=O)ccn1 + Cl (hydrogen chloride) → CS(=O)(=O)c1ccnc(C(=O)OCCl)c1 + [H][H] (hydrogen); broken C-H in COC(=O)c1cc(S(C)(=O)=O)ccn1 415.9, Cl-H in Cl (hydrogen chloride) 431.1; formed C-Cl in CS(=O)(=O)c1ccnc(C(=O)OCCl)c1 342.6, H-H in [H][H] (hydrogen) 435.4; ΔH 847.0 - 778.0 = 69.0 kJ/mol

COc1ccc(CC(O)C2CO2)cc1 + C (methane) → CO (methanol) + COc1ccc(CCC2CO2)cc1; broken O-C in COc1ccc(CC(O)C2CO2)cc1 403.7, C-H in C (methane) 438.0; formed O-C in CO (methanol) 384.1, C-H in COc1ccc(CCC2CO2)cc1 413.5; ΔH 841.7 - 797.6 = 44.1 kJ/mol

C#CCC(Cc1ccc(C)cc1)C(=O)O + N (ammonia) → C#CCN (aminomethylacetylene) + Cc1ccc(CCC(=O)O)cc1; broken C-C in C#CCC(Cc1ccc(C)cc1)C(=O)O 303.3, N-H in N (ammonia) 448.6; formed C-N in C#CCN (aminomethylacetylene) 308.8, C-H in Cc1ccc(CCC(=O)O)cc1 393.3; ΔH 751.9 - 702.1 = 49.8 kJ/mol